# Reaction thermochemistry, calculated (isolated molecules, 298.15 K, from a machine-learned potential, ±0.5 kcal/mol)

{"reaction": "CC(CCF)C(=O)O → CCCCF + carbon dioxide (O=C=O)", "reaction_enthalpy_kcal_per_mol": -5.3, "delta_g_kcal_per_mol": -16.1}